**Bond strengths (calculated, gas phase, 298.15 K, ±0.5 kcal/mol)**

O=Cc1nc(CO)cs1:

| bond | radicals formed | bond dissociation enthalpy (kcal/mol) |
| --- | --- | --- |
| C-H | O=Cc1nc(CO)[c]s1 + hydrogen atom, [H] | 118.6 |
| O-H | [O]Cc1csc(C=O)n1 + hydrogen atom, [H] | 105.3 |
| C-C | O=Cc1n[c]cs1 + [CH2]O | 102.9 |
| C-C | formyl radical, [CH]=O + OCc1cs[c]n1 | 97.4 |
| C-H | O=[C]c1nc(CO)cs1 + hydrogen atom, [H] | 92.7 |
| C-O | [CH2]c1csc(C=O)n1 + hydroxyl radical, [OH] | 82.8 |
| C-H | O=Cc1nc([CH]O)cs1 + hydrogen atom, [H] | 82.4 |

Clc1cnc(-c2ccccc2)nc1:

| bond | radicals formed | bond dissociation enthalpy (kcal/mol) |
| --- | --- | --- |
| C-C | Clc1cn[c]nc1 + phenyl radical, [c]1ccccc1 | 118.6 |
| C-H | Clc1cnc(-c2[c]cccc2)nc1 + hydrogen atom, [H] | 113.9 |
| C-H | Clc1cnc(-c2cc[c]cc2)nc1 + hydrogen atom, [H] | 112.8 |
| C-H | Clc1cnc(-c2c[c]ccc2)nc1 + hydrogen atom, [H] | 112.8 |
| C-H | Clc1[c]nc(-c2ccccc2)nc1 + hydrogen atom, [H] | 107.2 |
| C-Cl | chlorine atom, [Cl] + [c]1cnc(-c2ccccc2)nc1 | 97.2 |

C#Cc1c[nH]c2cc(C(F)(F)F)ccc12:

| bond | radicals formed | bond dissociation enthalpy (kcal/mol) |
| --- | --- | --- |
| C-C | [C]#C + FC(F)(F)c1ccc2[c]c[nH]c2c1 | 148.2 |
| C-H | [C]#Cc1c[nH]c2cc(C(F)(F)F)ccc12 + hydrogen atom, [H] | 126.1 |
| C-H | C#Cc1[c][nH]c2cc(C(F)(F)F)ccc12 + hydrogen atom, [H] | 120.4 |
| C-F | C#Cc1c[nH]c2cc([C](F)F)ccc12 + fluorine atom, [F] | 119.6 |
| C-H | C#Cc1c[nH]c2[c]c(C(F)(F)F)ccc12 + hydrogen atom, [H] | 115.2 |
| C-H | C#Cc1c[nH]c2cc(C(F)(F)F)c[c]c12 + hydrogen atom, [H] | 114.7 |
| C-H | C#Cc1c[nH]c2cc(C(F)(F)F)[c]cc12 + hydrogen atom, [H] | 114.5 |
| C-C | C#Cc1c[nH]c2c[c]ccc12 + F[C](F)F | 111.6 |
| N-H | C#CC1=C[N]c2cc(C(F)(F)F)ccc21 + hydrogen atom, [H] | 90.2 |

NC(CF)CS:

| bond | radicals formed | bond dissociation enthalpy (kcal/mol) |
| --- | --- | --- |
| C-F | [CH2]C(N)CS + fluorine atom, [F] | 113.2 |
| N-H | [NH]C(CF)CS + hydrogen atom, [H] | 101.9 |
| C-H | NC([CH]F)CS + hydrogen atom, [H] | 100.5 |
| C-H | NC([CH]S)CF + hydrogen atom, [H] | 94.4 |
| C-H | N[C](CF)CS + hydrogen atom, [H] | 89.2 |
| S-H | NC(CF)C[S] + hydrogen atom, [H] | 87.2 |
| C-N | amino radical, [NH2] + FC[CH]CS | 86.9 |
| C-C | N[CH]CS + [CH2]F | 84.0 |
| C-C | N[CH]CF + [CH2]S | 76.1 |
| C-S | [CH2]C(N)CF + sulfanyl radical, [SH] | 75.3 |